# Calculated conformers (gas phase, atoms numbered as in the SMILES, hydrogens last, from a machine-learned potential, ±0.004 eV)

## CCO[C@H]1CC[C@H]2CC[C@@H](C(F)F)C[C@@H]21

conformer	shape	relative energy (eV)
1	C1-C2-O3-C4 179°; C2-O3-C4-C5 72°; C9-C10-C11-F12 -180°	0.000
2	C1-C2-O3-C4 -172°; C2-O3-C4-C5 176°; C9-C10-C11-F12 180°	0.008
3	C1-C2-O3-C4 -174°; C2-O3-C4-C5 176°; C9-C10-C11-F12 -63°	0.021
4	C1-C2-O3-C4 -70°; C2-O3-C4-C5 92°; C9-C10-C11-F12 -180°	0.067
5	C1-C2-O3-C4 -68°; C2-O3-C4-C5 -179°; C9-C10-C11-F12 62°	0.068

## CCO[C@H]1CC[C@@H]2CC[C@H](C(F)F)C[C@H]21

conformer	shape	relative energy (eV)
1	C1-C2-O3-C4 -179°; C2-O3-C4-C5 81°; C9-C10-C11-F12 60°; C6 on C7 equatorial; C11 on C10 axial; C4 on C15 equatorial	0.000
2	C1-C2-O3-C4 83°; C2-O3-C4-C5 84°; C9-C10-C11-F12 60°; C6 on C7 equatorial; C11 on C10 axial; C4 on C15 equatorial	0.052
3	C1-C2-O3-C4 -69°; C2-O3-C4-C5 103°; C9-C10-C11-F12 176°; C6 on C7 equatorial; C11 on C10 axial; C4 on C15 equatorial	0.110
4	C1-C2-O3-C4 -179°; C2-O3-C4-C5 83°; C9-C10-C11-F12 62°	0.180
5	C1-C2-O3-C4 -164°; C2-O3-C4-C5 -51°; C9-C10-C11-F12 59°; C6 on C7 equatorial; C11 on C10 axial; C4 on C15 equatorial	0.215

## CCO[C@H]1CC[C@H]2CC[C@H]21

conformer	shape	relative energy (eV)
1	C1-C2-O3-C4 -177°; C2-O3-C4-C5 176°	0.000
2	C1-C2-O3-C4 176°; C2-O3-C4-C5 72°	0.032
3	C1-C2-O3-C4 -66°; C2-O3-C4-C5 -176°	0.058
4	C1-C2-O3-C4 94°; C2-O3-C4-C5 169°	0.071
5	C1-C2-O3-C4 176°; C2-O3-C4-C5 171°	0.088

## CCO[C@H]1CC[C@H]2CC[C@@H]21

conformer	shape	relative energy (eV)
1	C1-C2-O3-C4 180°; C2-O3-C4-C5 179°	0.000
2	C1-C2-O3-C4 179°; C2-O3-C4-C5 73°	0.037
3	C1-C2-O3-C4 -74°; C2-O3-C4-C5 -176°	0.056
4	C1-C2-O3-C4 69°; C2-O3-C4-C5 160°	0.057

## CCO[C@H]1CC[C@@H]2CC[C@H]21

conformer	shape	relative energy (eV)
1	C1-C2-O3-C4 174°; C2-O3-C4-C5 169°	0.000
2	C1-C2-O3-C4 179°; C2-O3-C4-C5 79°	0.035
3	C1-C2-O3-C4 -87°; C2-O3-C4-C5 169°	0.054
4	C1-C2-O3-C4 70°; C2-O3-C4-C5 148°	0.079
5	C1-C2-O3-C4 83°; C2-O3-C4-C5 82°	0.089

## CCO[C@H]1CC[C@H]2CC[C@H]2[C@H]1Sc1ccc2cccnc2c1

conformer	shape	relative energy (eV)
1	C1-C2-O3-C4 170°; C2-O3-C4-C5 72°; C10-C11-S12-C13 -71°; C11-S12-C13-C14 -67°	0.000
2	C1-C2-O3-C4 176°; C2-O3-C4-C5 92°; C10-C11-S12-C13 -175°; C11-S12-C13-C14 -152°	0.013
3	C1-C2-O3-C4 83°; C2-O3-C4-C5 81°; C10-C11-S12-C13 -169°; C11-S12-C13-C14 54°	0.061
4	C1-C2-O3-C4 -175°; C2-O3-C4-C5 86°; C10-C11-S12-C13 87°; C11-S12-C13-C14 -82°; O3 on C4 axial; C8 on C7 axial; C9 on C10 axial; S12 on C11 equatorial	0.065